Geometry of CS/C=C\CF, C4H7FS, calculated (gas phase, Å, at the energy minimum)

13
CS/C=C\CF
S -0.5251 -0.0805 -1.2549
H 1.4102 0.9704 -0.2527
C 0.7005 0.1813 -0.0347
C 0.8418 -0.5677 1.0634
C -0.0624 -1.6847 1.4451
H 0.2117 2.0260 -2.1585
F -0.2864 -1.6480 2.8173
H -1.1557 2.2380 -1.0324
H -1.0247 -1.6025 0.9397
H 1.6774 -0.3786 1.7250
C -0.7377 1.6174 -1.8198
H 0.3789 -2.6566 1.2209
H -1.4283 1.5856 -2.6584

Rotational constants (GHz): 8.242, 1.191, 1.139